Calculated reaction thermochemistry (gas phase, 298.15 K, from a machine-learned potential, ±0.7 kcal/mol):

reaction: type, heat of reaction (kcal/mol), ΔG (kcal/mol)
- O=C(CCl)Nc1ccc2c(Cl)c[nH]c2c1 + hydrogen chloride (Cl) ⇌ CC(=O)Nc1ccc2c(Cl)c[nH]c2c1 + chlorine (ClCl): reverse of the chlorination of a saturated carbon, 27.1, 25.8
- CC(=O)Nc1ccc2c(Cl)c([N+](=O)[O-])[nH]c2c1 + water (O) ⇌ CC(=O)Nc1ccc2c(Cl)c[nH]c2c1 + nitric acid (O[N+](=O)[O-]): reverse of the nitration of the aromatic ring with nitric acid, 27.2, 25.6
- C#CC=CC(O)CSC ⇌ C#CC=CC(=O)CSC + hydrogen ([H][H]): reverse of the hydrogenation of the C=O bond, 14.7, 5.6
- C#CC=CC(=O)CS(C)=O + water (O) ⇌ C#CC=CC(=O)CSC + hydrogen peroxide (OO): reverse of the oxidation of the sulfur atom with hydrogen peroxide, 51.2, 49.1
- NC(Cl)c1cc(CF)on1 + hydrogen chloride (Cl) ⇌ NCc1cc(CF)on1 + chlorine (ClCl): reverse of the chlorination of a saturated carbon, 32.3, 31.4
- methylamine (CN) + Cc1cc(CF)on1 ⇌ NCc1cc(CF)on1 + methane (C): reverse of the exchange of groups with methane, -3.3, -1.4
- CC(=O)OC(C)(O)C#N + C[Si](C)(C)C ⇌ CC(=O)OC(O)(C#N)C[Si](C)(C)C + methane (C): reverse of the exchange of groups with methane, -1.3, 0.3
- CC(=O)OC(C#N)=C[Si](C)(C)C + water (O) ⇌ CC(=O)OC(O)(C#N)C[Si](C)(C)C: reverse of the loss of water, -16.1, -3.7